Bond dissociation enthalpies, calculated (gas phase, 298.15 K, ±2 kJ/mol)

CC(C)C(N)(O)C1CC1:

bond: radicals formed | bond dissociation enthalpy (kJ/mol)
C-H: CC(C)C(N)(O)C1[CH]C1 + hydrogen atom ([H]) | 451
C-H: CC(C)C(N)(O)[C]1CC1 + hydrogen atom ([H]) | 447
O-H: CC(C)C(N)([O])C1CC1 + hydrogen atom ([H]) | 433
N-H: CC(C)C([NH])(O)C1CC1 + hydrogen atom ([H]) | 423
C-H: [CH2]C(C)C(N)(O)C1CC1 + hydrogen atom ([H]) | 422
C-H: C[C](C)C(N)(O)C1CC1 + hydrogen atom ([H]) | 405
C-C: CC(C)[C](N)O + [CH]1CC1 | 395
C-O: CC(C)[C](N)C1CC1 + hydroxyl radical ([OH]) | 393
C-C: methyl radical ([CH3]) + C[CH]C(N)(O)C1CC1 | 369
C-N: CC(C)[C](O)C1CC1 + amino radical ([NH2]) | 363
C-C: isopropyl radical (C[CH]C) + N[C](O)C1CC1 | 344

CC(C)C1(C)CCCN1:

C-H: [CH2]C(C)C1(C)CCCN1 + hydrogen atom ([H]) | 423
C-H: [CH2]C1(C(C)C)CCCN1 + hydrogen atom ([H]) | 422
C-H: CC(C)C1(C)[CH]CCN1 + hydrogen atom ([H]) | 410
C-H: CC(C)C1(C)C[CH]CN1 + hydrogen atom ([H]) | 405
C-H: C[C](C)C1(C)CCCN1 + hydrogen atom ([H]) | 405
N-H: CC(C)C1(C)CCC[N]1 + hydrogen atom ([H]) | 383
C-H: CC(C)C1(C)CC[CH]N1 + hydrogen atom ([H]) | 376
C-C: methyl radical ([CH3]) + C[CH]C1(C)CCCN1 | 364
C-C: CC(C)[C]1CCCN1 + methyl radical ([CH3]) | 334
C-C: isopropyl radical (C[CH]C) + C[C]1CCCN1 | 325